**Conformers, computed (isolated molecules, atoms numbered as in the SMILES, hydrogens last, from a machine-learned potential, ±0.1 kcal/mol)**

C[C@H]1C[C@H](/C=N\O)[C@H](OC(F)(F)F)C1:

{"conformer": "1", "shape": "C3-C4-C5-N6 164°; C5-N6-O7-H23 -180°; C4-C8-O9-C10 147°; C8-O9-C10-F11 -64°", "delta_e_kcal_per_mol": 0.00}
{"conformer": "2", "shape": "C3-C4-C5-N6 166°; C5-N6-O7-H23 -180°; C4-C8-O9-C10 146°; C8-O9-C10-F11 -63°", "delta_e_kcal_per_mol": 0.00}
{"conformer": "3", "shape": "C3-C4-C5-N6 84°; C5-N6-O7-H23 179°; C4-C8-O9-C10 145°; C8-O9-C10-F11 176°", "delta_e_kcal_per_mol": 0.09}
{"conformer": "4", "shape": "C3-C4-C5-N6 81°; C5-N6-O7-H23 179°; C4-C8-O9-C10 144°; C8-O9-C10-F11 -65°", "delta_e_kcal_per_mol": 0.14}

C[C@H]1C[C@@H](/C=N\O)[C@@H](OC(F)(F)F)C1:

{"conformer": "1", "shape": "C3-C4-C5-N6 -165°; C5-N6-O7-H23 179°; C4-C8-O9-C10 -146°; C8-O9-C10-F11 -176°", "delta_e_kcal_per_mol": 0.00}
{"conformer": "2", "shape": "C3-C4-C5-N6 -83°; C5-N6-O7-H23 -178°; C4-C8-O9-C10 -146°; C8-O9-C10-F11 -175°", "delta_e_kcal_per_mol": 0.09}
{"conformer": "3", "shape": "C3-C4-C5-N6 -71°; C5-N6-O7-H23 -178°; C4-C8-O9-C10 -89°; C8-O9-C10-F11 -64°", "delta_e_kcal_per_mol": 1.33}
{"conformer": "4", "shape": "C3-C4-C5-N6 -71°; C5-N6-O7-H23 -178°; C4-C8-O9-C10 -147°; C8-O9-C10-F11 -176°", "delta_e_kcal_per_mol": 1.59}
{"conformer": "5", "shape": "C3-C4-C5-N6 58°; C5-N6-O7-H23 176°; C4-C8-O9-C10 -93°; C8-O9-C10-F11 174°", "delta_e_kcal_per_mol": 2.80}

Nc1ccc(/C=C/C=C/C=C/C=O)cc1:

{"conformer": "1", "shape": "H16-N1-C2-C3 26°; C4-C5-C6-C7 -1°; C6-C7-C8-C9 179°; C8-C9-C10-C11 180°; C10-C11-C12-O13 180°", "delta_e_kcal_per_mol": 0.00}
{"conformer": "2", "shape": "H16-N1-C2-C3 -26°; C4-C5-C6-C7 178°; C6-C7-C8-C9 179°; C8-C9-C10-C11 179°; C10-C11-C12-O13 0°", "delta_e_kcal_per_mol": 1.84}
{"conformer": "3", "shape": "H16-N1-C2-C3 159°; C4-C5-C6-C7 -7°; C6-C7-C8-C9 -21°; C8-C9-C10-C11 -180°; C10-C11-C12-O13 -180°", "delta_e_kcal_per_mol": 3.38}
{"conformer": "4", "shape": "H16-N1-C2-C3 26°; C4-C5-C6-C7 -180°; C6-C7-C8-C9 -10°; C8-C9-C10-C11 -179°; C10-C11-C12-O13 -179°", "delta_e_kcal_per_mol": 3.44}
{"conformer": "5", "shape": "H16-N1-C2-C3 -25°; C4-C5-C6-C7 172°; C6-C7-C8-C9 -22°; C8-C9-C10-C11 -180°; C10-C11-C12-O13 0°", "delta_e_kcal_per_mol": 5.24}